Geometry (calculated, gas phase, Å, at the energy minimum)

22
C8H12NP
P -1.9056 -0.1959 0.6486
H 3.4153 0.9845 -1.0442
H -1.0214 -2.3114 1.5656
H 2.6662 -1.3622 -0.9949
H 1.2296 3.7718 -0.4099
H -3.4998 -1.6518 -0.4464
H -2.5736 -1.8470 2.2882
C 2.4075 0.7443 -0.7306
C -0.1871 0.1137 0.0918
H -2.5753 -0.7194 -1.6261
C 0.2447 1.4372 0.0567
H 2.7228 3.2998 -0.9644
H -0.4369 2.2246 0.3573
N 1.9708 3.0962 -0.3277
C 1.5394 1.7682 -0.3546
C -1.6113 -1.4735 1.9378
H 0.3833 -1.9372 -0.2735
C -2.5036 -1.2909 -0.7021
H -1.8495 -2.1479 -0.8649
C 1.9823 -0.5790 -0.6979
H -1.0928 -1.0224 2.7821
C 0.6947 -0.9016 -0.2909
SMILES: CP(C)c1cccc(N)c1

24
C9H10F3OP
C -0.7282 -0.8264 -0.0671
F 4.2126 1.6881 0.0872
H -1.3594 1.6190 1.4947
H 0.7138 -3.8789 -0.4400
C 1.7835 -2.0388 -0.2639
O 2.8938 0.0007 -0.0658
C 0.6336 -2.8082 -0.3195
C 2.9412 1.3360 0.0784
H -1.4194 1.8766 -1.0673
F 2.3343 1.9844 -0.9176
H -2.0841 0.2932 2.4253
H -2.1978 0.7638 -2.2094
C 1.6685 -0.6621 -0.1091
H 2.7669 -2.4787 -0.3370
C 0.4334 -0.0458 -0.0110
C -2.2097 0.9390 1.5578
C -0.6192 -2.2057 -0.2210
H -3.1175 1.5254 1.6992
F 2.3840 1.7523 1.2171
P -2.4073 -0.0953 0.0513
H 0.3575 1.0237 0.1074
H -3.1860 1.8227 -1.2012
C -2.2771 1.2216 -1.2247
H -1.5173 -2.8065 -0.2637
SMILES: CP(C)c1cccc(OC(F)(F)F)c1

18
C7H7BrO2S
H 1.3668 0.6852 -1.6194
H 1.7356 -1.6999 -2.2546
C -0.8227 -2.0936 -0.0815
Br -1.9109 -3.4497 0.6488
C 0.7746 -0.1074 -1.1860
H 1.5745 1.8738 1.3580
H 0.4198 3.1025 1.9497
O -1.8398 2.0371 0.6053
C 0.1751 -2.4358 -0.9873
H -1.8319 -0.5020 0.9703
C -1.0405 -0.7743 0.2874
H 0.3210 -3.4703 -1.2599
C 0.5410 2.0705 1.6278
S -0.4756 1.8914 0.1942
O 0.0753 2.7176 -0.8382
H 0.1938 1.3878 2.3980
C 0.9692 -1.4372 -1.5402
C -0.2254 0.2040 -0.2726
SMILES: CS(=O)(=O)c1cccc(Br)c1